**Bond dissociation enthalpies (computed, gas phase, 298.15 K, some bonds left out, from a machine-learned potential, ±1.8 kJ/mol)**

**c1cnc2nsnc2c1**

bond	radicals formed	bond dissociation enthalpy (kJ/mol)
C-H	[c]1ccc2nsnc2n1 + [H] (hydrogen atom)	446.0
C-H	[c]1cnc2nsnc2c1 + [H] (hydrogen atom)	475.5
C-H	[c]1ccnc2nsnc12 + [H] (hydrogen atom)	476.7

**CP (methylphosphine)**

bond	radicals formed	bond dissociation enthalpy (kJ/mol)
C-P	[CH3] (methyl radical) + [PH2]	299.9
P-H	C[PH] + [H] (hydrogen atom)	339.3
C-H	[CH2]P + [H] (hydrogen atom)	410.1

**COC(=N)CCl**

bond	radicals formed	bond dissociation enthalpy (kJ/mol)
C-Cl	[CH2]C(=N)OC + [Cl] (chlorine atom)	322.4
C-O	[CH3] (methyl radical) + N=C([O])CCl	338.1
C-C	CO[C]=N + [CH2]Cl	383.6
C-H	COC(=N)[CH]Cl + [H] (hydrogen atom)	384.2
C-H	[CH2]OC(=N)CCl + [H] (hydrogen atom)	416.5
C-O	C[O] (methoxy radical) + N=[C]CCl	421.5
N-H	COC(=[N])CCl + [H] (hydrogen atom)	422.3

**CC(=C[SiH3])C1CC1**

bond	radicals formed	bond dissociation enthalpy (kJ/mol)
C-H	[CH2]C(=C[SiH3])C1CC1 + [H] (hydrogen atom)	365.4
Si-H	CC(=C[SiH2])C1CC1 + [H] (hydrogen atom)	374.2
C-H	CC(=C[SiH3])[C]1CC1 + [H] (hydrogen atom)	394.5
C-C	[CH3] (methyl radical) + [SiH3]C=[C]C1CC1	399.6
C-Si	[CH]=C(C)C1CC1 + [SiH3]	408.1
C-H	CC(=[C][SiH3])C1CC1 + [H] (hydrogen atom)	430.1
C-C	C[C]=C[SiH3] + [CH]1CC1	439.8
C-H	CC(=C[SiH3])C1[CH]C1 + [H] (hydrogen atom)	456.9

**CC(C)C(C)OO**

bond	radicals formed	bond dissociation enthalpy (kJ/mol)
O-O	CC(C)C(C)[O] + [OH] (hydroxyl radical)	186.9
C-O	C[CH]C(C)C + [O]O	297.3
O-H	CC(C)C(C)O[O] + [H] (hydrogen atom)	353.1
C-C	[CH3] (methyl radical) + C[CH]C(C)OO	368.4
C-H	C[C](C)C(C)OO + [H] (hydrogen atom)	403.0
C-H	[CH2]C(C)C(C)OO + [H] (hydrogen atom)	423.4
C-H	[CH2]C(OO)C(C)C + [H] (hydrogen atom)	428.0

**C#Cc1ccc(S)cc1**

bond	radicals formed	bond dissociation enthalpy (kJ/mol)
S-H	C#Cc1ccc([S])cc1 + [H] (hydrogen atom)	335.3
C-S	C#Cc1cc[c]cc1 + [SH] (sulfanyl radical)	368.2
C-H	C#Cc1c[c]c(S)cc1 + [H] (hydrogen atom)	472.9
C-H	C#Cc1[c]cc(S)cc1 + [H] (hydrogen atom)	476.6
C-H	[C]#Cc1ccc(S)cc1 + [H] (hydrogen atom)	542.0
C-C	[C]#C + Sc1cc[c]cc1	587.7